Geometry and vibrations of NN[C@]12CCC[C@@H]1C[C@@H](C(=O)O)CC2, C10H18N2O2 (computed, gas phase, Å, at the energy minimum):

Vibrational wavenumbers, cm⁻¹: 35, 81, 93, 106, 148, 193, 223, 278, 303, 315, 344, 349, 383, 418, 470, 486, 532, 550, 574, 603, 637, 672, 728, 738, 780, 810, 841, 858, 868, 905, 915, 938, 959, 965, 1006, 1022, 1036, 1065, 1082, 1116, 1125, 1132, 1150, 1164, 1180, 1195, 1207, 1234, 1254, 1272, 1281, 1304, 1312, 1319, 1328, 1332, 1335, 1358, 1375, 1384, 1388, 1406, 1425, 1476, 1488, 1492, 1496, 1501, 1515, 1534, 1682, 1804, 3025, 3029, 3035, 3041, 3044, 3060, 3062, 3065, 3075, 3082, 3096, 3108, 3115, 3118, 3440, 3541, 3559, 3770
Zero-point energy: 748.5 kJ/mol
Entropy at 298.15 K (vibrations below 60 cm^-1 counted as 60): 466.4 J/(mol K)
Rotational constants (GHz): 1.162, 0.529, 0.441

32
NN[C@]12CCC[C@@H]1C[C@@H](C(=O)O)CC2
N -0.9624 -0.9442 1.3211
H -0.9588 2.3517 0.4297
H -0.0875 -2.0948 -0.8431
H -1.8121 1.6063 1.7671
H 1.3080 1.4334 0.5400
H 1.0434 0.7147 2.1152
C -0.5233 0.0082 -0.8823
H -3.4539 0.6553 0.3168
H -2.9664 1.9535 -0.7451
H -2.4588 -0.9579 -1.0584
H -0.1933 -1.0791 3.1430
H 0.2802 -1.3119 -2.3855
H 2.3179 -1.9241 -1.0083
O 3.6999 0.3169 -1.2313
C 1.8495 -0.6620 0.6569
H 1.5191 -1.5409 1.2103
C 0.9648 0.5247 1.0429
C 2.4625 0.0306 -1.6961
H -2.1949 0.2941 -2.2515
H 4.0778 0.9448 -1.8597
H 2.8856 -0.4667 0.9261
C -1.4569 1.4347 0.7498
H -0.0816 0.8973 -1.3427
C -2.6037 1.0702 -0.2232
C -0.4759 0.2624 0.6297
O 2.0325 0.5401 -2.6992
C 0.3085 -1.1893 -1.3029
C -2.0146 0.0282 -1.2114
H -1.8832 -1.1812 0.9800
C 1.7569 -0.9998 -0.8409
H -1.2933 0.1198 3.0163
N -1.0859 -0.8349 2.7366